**Geometry and vibrations, calculated (isolated molecules, Å, at the energy minimum)**

CC(=O)O[C@@H]1CCC[C@H](O)N1, C7H13NO3

Frequencies (harmonic, cm-1): 53, 71, 88, 108, 157, 220, 261, 308, 389, 400, 416, 422, 480, 539, 602, 621, 645, 709, 734, 818, 839, 890, 906, 923, 960, 992, 1028, 1054, 1072, 1072, 1105, 1137, 1171, 1190, 1234, 1274, 1295, 1319, 1355, 1369, 1377, 1395, 1400, 1412, 1432, 1456, 1479, 1481, 1489, 1494, 1508, 1525, 1793, 3043, 3047, 3055, 3064, 3092, 3096, 3111, 3119, 3129, 3138, 3181, 3565, 3804
Zero-point energy: 544 kJ/mol
Entropy at 298.15 K (vibrations below 60 cm^-1 counted as 60): 431.3 J/(mol K)
Rotational constants (GHz): 1.928, 0.783, 0.694

24
C7H13NO3
H -0.17 -0.11 -2.45
H -1.54 -2.01 0.29
C 1.19 -2.09 -0.16
H -0.03 3.70 -0.03
C -0.98 -1.12 0.61
C -0.46 3.24 0.86
O -2.34 1.75 0.67
H 1.63 0.61 -0.55
N -0.15 -0.70 -1.64
O 2.09 -0.03 -1.10
H 0.38 -2.25 1.84
H 0.70 -3.01 -0.49
C -1.17 1.97 0.47
C 1.20 -1.12 -1.33
C 0.43 -1.52 1.03
H 0.36 3.00 1.54
O -0.34 1.11 -0.13
H -1.53 -0.65 1.41
H 2.22 -2.32 0.10
C -0.93 -0.18 -0.58
H 0.96 -0.65 1.43
H -1.93 0.06 -0.94
H -1.16 3.91 1.34
H 1.60 -1.62 -2.21

C[S@@](=O)[C@@H]1O[C@H]1[C@@H]1CO1, C5H8O3S

Frequencies (harmonic, cm-1): 58, 100, 111, 147, 203, 228, 253, 326, 385, 459, 508, 584, 698, 732, 789, 854, 904, 927, 956, 960, 982, 1070, 1086, 1111, 1122, 1163, 1166, 1176, 1248, 1282, 1294, 1331, 1423, 1455, 1472, 1487, 1532, 3047, 3117, 3147, 3147, 3153, 3155, 3168, 3216
Zero-point energy: 339 kJ/mol
Entropy at 298.15 K (vibrations below 60 cm^-1 counted as 60): 402.9 J/(mol K)
Rotational constants (GHz): 3.379, 0.785, 0.749

17
C5H8O3S
H -0.73 -0.82 -0.84
O 1.40 -0.51 -2.17
O -1.11 1.38 1.99
S -1.73 0.46 1.01
C -2.13 -1.05 1.90
H -2.48 -1.80 1.19
C 0.90 0.37 0.08
H 1.01 1.22 0.76
H -2.91 -0.81 2.60
H 0.45 1.37 -2.44
C -0.40 -0.28 0.04
H -1.23 -1.38 2.41
H 2.19 1.27 -3.03
O 0.66 -0.87 0.78
C 1.42 0.91 -2.36
C 1.82 0.31 -1.08
H 2.87 0.23 -0.84

C[S@@](=O)[C@@H]1O[C@H]1[C@H]1CO1, C5H8O3S

Frequencies (harmonic, cm-1): 70, 89, 122, 165, 196, 226, 264, 315, 364, 480, 508, 639, 698, 726, 779, 852, 903, 922, 958, 977, 980, 1060, 1086, 1111, 1122, 1152, 1169, 1177, 1239, 1278, 1295, 1330, 1426, 1455, 1472, 1478, 1526, 3046, 3124, 3144, 3148, 3152, 3156, 3169, 3227
Zero-point energy: 340 kJ/mol
Entropy at 298.15 K (vibrations below 60 cm^-1 counted as 60): 400.7 J/(mol K)
Rotational constants (GHz): 3.847, 0.755, 0.716

17
C5H8O3S
C -2.18 2.07 -0.13
H 3.11 -2.13 1.27
C 1.38 -1.62 0.01
H -1.16 -0.72 0.71
C 0.64 -0.46 -0.55
H 0.88 -0.16 -1.57
H 2.38 -0.46 1.57
H 1.56 -2.43 -0.69
H -1.23 2.56 0.08
O 0.43 0.65 0.34
O -1.04 1.18 -2.34
C -0.70 -0.12 -0.06
C 2.28 -1.45 1.15
H -2.65 1.71 0.78
H -2.85 2.73 -0.67
O 0.99 -2.04 1.31
S -1.84 0.67 -1.21

C[S@@](=O)[C@H]1O[C@@H]1[C@@H]1CO1, C5H8O3S

Frequencies (harmonic, cm-1): 63, 82, 99, 163, 213, 222, 267, 281, 365, 397, 482, 640, 698, 782, 808, 859, 907, 921, 952, 976, 984, 1064, 1095, 1114, 1123, 1141, 1170, 1175, 1224, 1279, 1297, 1330, 1428, 1457, 1473, 1482, 1527, 3044, 3124, 3137, 3140, 3148, 3151, 3161, 3226
Zero-point energy: 339 kJ/mol
Entropy at 298.15 K (vibrations below 60 cm^-1 counted as 60): 405.7 J/(mol K)
Rotational constants (GHz): 3.705, 0.729, 0.685

17
C5H8O3S
C 0.07 -0.00 -1.10
H -0.27 -2.11 2.08
S -1.86 -1.16 0.59
C 2.21 1.36 -1.49
H 2.77 0.55 -1.05
C -1.25 -1.65 2.20
H -1.96 -2.36 2.61
H 0.22 1.76 -2.36
H -0.41 0.81 0.91
C -0.48 -0.06 0.25
O 1.34 2.05 -0.59
O -3.03 -0.29 0.81
H -0.38 -0.63 -1.86
H -1.20 -0.76 2.83
O 0.74 -0.72 -0.06
C 0.76 1.23 -1.59
H 2.73 1.99 -2.20